A distorted molecule, computed positions (Å) and forces (eV/Å, ±0.009). Atoms in the order of the SMILES, hydrogens last

# Nc1ccc(COC(=O)/C=C\[N+](=O)[O-])cc1

Energy above the relaxed shape: 0.550 eV

26
positions, forces
N 1.969 -0.794 -3.587 0.023 -0.003 0.013
C 1.320 -0.123 -2.552 -0.071 -0.134 -0.274
C 2.042 0.379 -1.468 -0.058 0.029 0.050
C 1.398 1.084 -0.461 0.048 0.006 0.025
C 0.027 1.316 -0.516 0.045 0.002 0.012
C -0.681 2.024 0.591 -0.028 -0.031 -0.014
O -1.331 1.072 1.487 -0.002 0.023 -0.026
C -0.543 0.526 2.408 -0.037 -0.036 0.003
O 0.593 0.835 2.649 0.033 0.015 0.004
C -1.290 -0.479 3.228 0.013 0.055 0.031
C -1.522 -1.744 2.910 0.017 -0.027 -0.047
N -1.094 -2.316 1.642 -0.024 -0.039 0.012
O -1.502 -3.446 1.404 0.015 0.034 0.006
O -0.371 -1.653 0.915 0.003 0.005 0.000
C -0.688 0.824 -1.607 -0.182 -0.078 -0.182
C -0.056 0.113 -2.614 -1.978 -1.255 -2.812
H 1.382 -1.432 -4.099 -0.020 0.021 0.009
H 2.835 -1.231 -3.318 0.008 0.000 0.007
H 3.109 0.207 -1.412 -0.005 -0.005 -0.011
H 1.963 1.441 0.390 -0.012 -0.011 -0.021
H -1.507 2.626 0.224 0.004 0.000 0.003
H -0.002 2.638 1.177 0.008 0.003 -0.001
H -1.631 -0.131 4.194 0.002 -0.004 -0.008
H -2.039 -2.459 3.525 -0.012 -0.011 0.011
H -1.757 0.990 -1.664 0.005 0.005 0.006
H -0.740 -0.340 -3.621 2.205 1.435 3.202

Bond to hydrogen, length, relaxed length, force on H away from its neighbour:
N1–H17 1.007 1.007 -0.006
N1–H18 1.007 1.007 0.009
C3–H19 1.082 1.082 -0.005
C4–H20 1.082 1.082 -0.026
C6–H21 1.086 1.086 -0.004
C6–H22 1.087 1.087 0.006
C10–H23 1.082 1.082 -0.009
C11–H24 1.076 1.076 0.019
C15–H25 1.083 1.083 -0.004
C16–H26 1.299 1.082 -4.144